**Geometry, computed (isolated molecules, Å, at the energy minimum)**

39
C13H21NO3S
S -1.5816 1.8956 -0.9198
H 2.9050 -0.6693 0.9045
H 2.6536 1.3462 -1.3374
H 0.5297 2.4514 -1.6567
C 1.8657 2.3001 0.7617
C 3.2084 0.2064 0.3328
H 4.1994 0.0196 -0.0736
H 1.5274 1.4987 -3.4836
H 2.1261 3.1150 0.0847
H -2.3138 0.0590 1.4152
H -0.2872 1.0713 1.6603
C 0.1688 1.5344 -1.1827
H 0.9401 0.1090 -4.1199
C 2.1881 0.5586 -0.7185
H -2.1855 -0.3346 -1.6072
C 1.0485 1.2335 0.0310
H -0.4259 -1.5657 1.4976
H -3.4201 0.5128 -0.7180
O -3.0942 -2.4162 -0.4599
H -0.1187 -1.3093 -0.2025
N 0.7393 0.8646 -3.4798
C 0.3515 0.3821 1.1009
H 3.1273 1.2747 2.2511
H 1.3472 2.7304 1.6169
C -2.7551 -1.8104 0.5257
H -4.6015 -3.4857 1.3771
H -3.7113 -3.7526 2.9024
H -0.3292 -0.3589 -2.2465
C -1.9967 -0.5015 0.5339
C 0.4815 0.3588 -2.1680
H -3.0218 -4.2838 1.3419
C 3.1530 1.5128 1.1896
C -0.5020 -0.8281 0.6968
O -2.9779 -2.2529 1.7748
C -3.6220 -3.5304 1.8454
H 1.1093 0.0469 1.8095
O 1.5881 -0.3793 -1.5794
C -2.3549 0.2773 -0.7243
H 4.0413 2.1193 1.0239

Structure: COC(=O)[C@H]1CC[C@@]23CCC[C@H]2O[C@H](N)[C@H]3SC1

41
C12H21NO5S2
H 5.5437 -0.1277 2.5147
O -2.9083 -2.1013 1.7100
H 1.7255 -0.5216 1.2842
C 1.1811 0.4179 1.1580
H 5.1640 1.5746 2.9019
H -4.5773 -2.5774 0.5619
C -4.3135 -2.1829 1.5449
H -4.6800 -2.8569 2.3125
C 2.2841 0.8248 -1.0488
N -3.3868 -0.2480 -3.1004
H -0.7334 1.0601 0.4201
S -2.1961 -2.0121 -0.8179
O 3.9410 0.6005 1.5354
C 2.0429 1.3861 0.3555
H 1.5307 2.3454 0.2590
H 0.4353 1.5370 -1.8605
H 0.6326 -1.3304 -0.8456
O -1.5406 1.3432 -3.2342
C 5.2303 0.8293 2.1140
H -4.1782 -0.5204 -2.5368
C 0.0786 -0.3879 -0.9421
H 1.1116 0.1940 -2.7491
C -1.1933 -0.7987 -1.7048
O -2.7885 1.1928 -1.0975
C -2.3028 -1.1971 0.8356
H -0.3610 -1.7926 1.4512
H 0.9984 0.8144 2.1591
H -1.0489 -0.4439 2.3543
H 5.9275 1.1766 1.3559
O 3.8820 2.7855 1.0330
C 0.9514 0.5841 -1.7424
H -2.9096 -0.2966 0.7193
H -4.7737 -1.1999 1.6710
H -3.6360 0.2811 -3.9238
C -0.1607 0.1292 0.4825
C -0.9278 -0.8635 1.3525
S -2.2348 0.5619 -2.2583
H 2.8865 1.5235 -1.6304
H -0.9074 -1.2903 -2.6361
H 2.8462 -0.1097 -0.9674
C 3.3651 1.6971 1.0096

Structure: COC(=O)[C@H]1CC[C@H]2[C@H](C1)C[C@H](OC)S[C@H]2S(N)(=O)=O

41
C12H21NO5S2
N -1.7871 -2.6661 -3.6266
H -1.1012 -0.6241 3.2796
H -2.1327 -0.2350 -0.2861
H 3.2087 -1.0088 -3.6590
H 0.7940 0.6207 2.2575
C -0.4780 2.0515 3.1326
H -1.3619 1.9836 0.5982
H 2.9792 -2.6621 -3.0446
C -1.0051 -1.2464 1.2131
O -1.4842 2.1894 3.7810
S -1.7428 -1.2481 -2.8029
H -0.3672 0.9936 -1.3476
C -1.1210 -0.6437 -0.1887
H -1.0273 -2.7592 -4.2839
C -0.1372 0.5186 -0.3906
C 1.3248 0.0734 -0.4457
H 1.3053 4.5556 4.0760
O 2.9735 -1.1585 -1.6057
H 4.5080 -1.8089 -2.7433
H -1.6072 -2.6035 -0.9433
O -3.1036 -0.8902 -2.5454
H 1.6336 -0.4424 0.4642
H -1.7554 -2.0316 1.3272
H 0.3537 2.3823 0.5802
H -2.2260 0.2114 2.2315
H -2.6978 -2.7998 -4.0414
H 1.3377 -0.3556 -2.5620
C 3.4330 -1.6915 -2.8359
C -0.3571 1.5643 0.7041
S 0.6591 -2.4053 -1.4884
C 0.3934 3.9729 4.1331
C -1.2101 -0.1851 2.2877
H 1.9598 0.9568 -0.5507
H 0.2408 3.5948 5.1405
H -0.0304 -1.7244 1.3327
H -0.4662 4.5728 3.8458
O 0.5723 2.8874 3.2171
C -0.2316 0.9683 2.1128
C -1.0010 -1.7478 -1.2449
C 1.6172 -0.8301 -1.6186
O -0.8621 -0.3294 -3.4593

Structure: COC(=O)[C@H]1CC[C@H]2[C@@H](C1)C[C@@H](OC)S[C@@H]2S(N)(=O)=O

41
C12H21NO5S2
O 3.1492 1.1071 1.1839
O -3.1236 -2.8405 0.6739
H 0.7165 1.1244 -0.2429
H -0.6425 -2.4184 0.5361
C -1.7464 -1.1460 -0.7376
H 0.8304 -1.7731 -1.2119
H -4.8304 -0.1419 0.1605
C -0.7969 -0.5694 1.5889
H -1.5478 -1.7833 -1.6058
H 1.8148 0.4555 -1.4481
C -0.7011 2.0891 -3.8111
O 0.0252 1.8522 -2.6164
H -1.7762 2.1007 -3.6281
S -3.3562 -1.7575 -0.2294
H -0.3835 3.0589 -4.1799
H 0.2300 -0.2865 3.4618
H 0.2992 -1.9316 2.8381
S -1.8963 0.5588 -1.3245
C 0.8279 0.3403 -0.9927
H -4.1793 -0.7740 1.5875
H -0.8418 0.5009 1.3884
H -0.1754 -0.1805 -2.8394
N -4.0205 -0.5272 0.6225
H 2.4905 -1.0041 2.6066
H -1.7384 -0.8458 2.0632
H 2.8207 -1.1155 0.1415
C 1.8603 -1.3507 0.5989
C -0.2091 0.5959 -2.0630
C 0.7234 -1.0618 -0.3842
H 1.8570 -2.4213 0.8171
H 4.4138 2.5215 0.5067
C 3.4750 2.4947 1.0475
C -0.6313 -1.3518 0.2883
O -4.1284 -1.9275 -1.4168
H 3.5785 2.9585 2.0248
C 1.7159 -0.6163 1.9382
H -0.4756 1.3226 -4.5568
O 1.3276 1.7440 2.3233
C 0.3450 -0.8770 2.5545
H 2.6955 3.0086 0.4898
C 2.0041 0.8679 1.8464

Structure: COC(=O)[C@H]1CC[C@@H]2[C@H](C1)C[C@H](OC)S[C@@H]2S(N)(=O)=O

41
C14H23NO2S
C 0.9813 0.4482 0.6546
C -1.4366 2.8535 2.2891
C 2.7339 -0.7907 -0.7055
H 0.9486 0.1034 -1.4875
H 3.0458 -2.8646 -0.2112
H -1.2130 3.4969 3.1397
C -2.1019 2.7340 -0.1051
H -2.5456 4.3738 1.2380
H -0.8903 1.3047 -1.1737
H 2.1557 1.2533 -0.9444
C 0.2048 -0.8062 1.0624
C 2.2105 -2.1894 -0.3984
H 0.5001 2.2641 2.5833
C -1.2119 1.4701 -0.1429
H 3.2275 -0.8136 -1.6793
H 0.9662 -4.5491 -3.4417
H -2.0395 3.2688 -1.0533
H -3.1434 2.4251 0.0109
S 1.2787 -2.2661 1.1642
H -0.7867 -1.2064 -0.8182
H -2.8373 0.0729 -0.3180
H -0.1016 -0.6728 2.1024
H -2.3027 0.3407 1.3353
H -2.3336 2.2836 2.5524
O 1.4271 -4.1335 -1.4593
C -1.9532 0.2123 0.3077
C -1.0529 -1.0176 0.2232
C -1.7329 3.6728 1.0440
H 1.7607 0.6068 1.4099
C 1.6720 0.3046 -0.6989
C 1.4106 -2.7952 -1.5284
H 3.4934 -0.5586 0.0438
N -0.3142 1.9254 2.0917
H -0.8541 4.2672 0.7843
H 0.7203 -5.8491 -2.2407
H 0.6087 2.5146 0.2600
O 0.8294 -2.1838 -2.3915
H -1.5759 -1.9033 0.5860
H -0.4187 -4.4773 -2.3395
C 0.6178 -4.7891 -2.4406
C 0.0530 1.6696 0.6952

Structure: COC(=O)[C@H]1CC[C@H]2[C@@H]3NCCC[C@@H]3CC[C@H]2S1

41
C14H23NO2S
H 1.6434 -0.3182 -1.1434
H -1.6923 2.1683 1.1707
N -0.6287 -2.5302 0.9330
C 1.2620 2.1685 -2.6082
H 3.2624 3.7706 -3.1927
H 2.1371 5.0299 -3.7759
C -0.1203 -1.1839 3.3852
H -1.2989 -1.0330 -0.7981
C -0.2457 -3.3059 2.1050
C -0.6866 0.9269 -0.2625
C -1.8006 1.1591 0.7719
H 0.9574 -1.2937 3.5418
C 0.3987 -0.2161 -2.8903
H -2.1339 0.5728 2.8310
S -1.2691 1.7070 -1.7947
C 0.0868 1.2772 -2.9236
C 0.7212 -0.7711 -1.5077
H -2.7711 1.1195 0.2726
C -0.3728 -0.5523 -0.4634
C -1.7622 0.1249 1.9079
C 2.2779 4.2154 -3.0749
C -0.7383 -2.5761 3.3418
H -0.7011 -4.2931 2.0290
O 1.2579 3.2606 -3.3870
H 0.2245 1.4464 0.0413
H -1.8270 -2.5132 3.2985
H 0.9075 -1.8447 -1.6034
H -2.4135 -0.7169 1.6706
H 1.1326 -1.3509 0.8750
H -0.4744 -0.7310 -3.2962
H 0.3296 0.4686 2.1251
H -0.4729 -3.1329 4.2415
O 2.0923 1.9658 -1.7556
H -0.5058 -0.6133 4.2325
H -0.4262 -3.0491 0.0878
C -0.3433 -0.3944 2.0947
H 0.8455 -3.4426 2.1770
H 2.1639 4.5636 -2.0515
C 0.0363 -1.2289 0.8654
H 1.2361 -0.4130 -3.5642
H -0.2883 1.5597 -3.9061

Structure: COC(=O)[C@H]1CC[C@H]2[C@@H]3NCCC[C@@H]3CC[C@@H]2S1